## Bond strengths, computed (gas phase, 298.15 K, from a machine-learned potential, ±0.5 kcal/mol)

### C=CCOCC(C)C

| bond | radicals formed | bond dissociation enthalpy (kcal/mol) |
| --- | --- | --- |
| C-O | allyl radical ([CH2]C=C) + CC(C)C[O] | 70.4 |
| C-H | C=C[CH]OCC(C)C + hydrogen atom ([H]) | 80.4 |
| C-C | [CH2]OCC=C + isopropyl radical (C[CH]C) | 85.7 |
| C-O | C=CC[O] + [CH2]C(C)C | 86.8 |
| C-C | C=CCOC[CH]C + methyl radical ([CH3]) | 89.9 |
| C-H | C=CCO[CH]C(C)C + hydrogen atom ([H]) | 95.7 |
| C-C | vinyl radical ([CH]=C) + [CH2]OCC(C)C | 96.8 |
| C-H | C=CCOC[C](C)C + hydrogen atom ([H]) | 97.9 |
| C-H | [CH2]C(C)COCC=C + hydrogen atom ([H]) | 102.0 |
| C-H | C=[C]COCC(C)C + hydrogen atom ([H]) | 109.1 |
| C-H | [CH]=CCOCC(C)C + hydrogen atom ([H]) | 111.4 |

### C=CCOCC(N)=O

| bond | radicals formed | bond dissociation enthalpy (kcal/mol) |
| --- | --- | --- |
| C-O | allyl radical ([CH2]C=C) + NC(=O)C[O] | 70.3 |
| C-H | C=C[CH]OCC(N)=O + hydrogen atom ([H]) | 81.2 |
| C-O | C=CC[O] + [CH2]C(N)=O | 83.4 |
| C-C | [CH2]OCC=C + N[C]=O | 84.9 |
| C-H | C=CCO[CH]C(N)=O + hydrogen atom ([H]) | 89.2 |
| C-C | vinyl radical ([CH]=C) + [CH2]OCC(N)=O | 97.5 |
| C-N | C=CCOC[C]=O + amino radical ([NH2]) | 100.6 |
| C-H | C=[C]COCC(N)=O + hydrogen atom ([H]) | 109.3 |
| C-H | [CH]=CCOCC(N)=O + hydrogen atom ([H]) | 111.3 |
| N-H | C=CCOCC([NH])=O + hydrogen atom ([H]) | 116.3 |

### C=CCOCC1CC1

| bond | radicals formed | bond dissociation enthalpy (kcal/mol) |
| --- | --- | --- |
| C-O | allyl radical ([CH2]C=C) + [O]CC1CC1 | 69.9 |
| C-H | C=C[CH]OCC1CC1 + hydrogen atom ([H]) | 80.4 |
| C-O | C=CC[O] + [CH2]C1CC1 | 83.3 |
| C-H | C=CCO[CH]C1CC1 + hydrogen atom ([H]) | 93.6 |
| C-C | [CH2]OCC=C + [CH]1CC1 | 95.8 |
| C-C | vinyl radical ([CH]=C) + [CH2]OCC1CC1 | 96.7 |
| C-H | C=CCOC[C]1CC1 + hydrogen atom ([H]) | 107.1 |
| C-H | C=[C]COCC1CC1 + hydrogen atom ([H]) | 108.9 |
| C-H | C=CCOCC1[CH]C1 + hydrogen atom ([H]) | 109.0 |
| C-H | [CH]=CCOCC1CC1 + hydrogen atom ([H]) | 111.3 |

### C=CCOCCC

| bond | radicals formed | bond dissociation enthalpy (kcal/mol) |
| --- | --- | --- |
| C-O | allyl radical ([CH2]C=C) + CCC[O] | 70.2 |
| C-H | C=C[CH]OCCC + hydrogen atom ([H]) | 80.2 |
| C-O | C=CC[O] + [CH2]CC | 86.2 |
| C-C | [CH2]OCC=C + ethyl radical ([CH2]C) | 86.2 |
| C-C | [CH2]COCC=C + methyl radical ([CH3]) | 90.3 |
| C-H | C=CCO[CH]CC + hydrogen atom ([H]) | 95.3 |
| C-C | vinyl radical ([CH]=C) + [CH2]OCCC | 96.4 |
| C-H | C=CCOC[CH]C + hydrogen atom ([H]) | 99.8 |
| C-H | [CH2]CCOCC=C + hydrogen atom ([H]) | 101.5 |
| C-H | C=[C]COCCC + hydrogen atom ([H]) | 108.6 |
| C-H | [CH]=CCOCCC + hydrogen atom ([H]) | 111.1 |